**Reaction energies (calculated, gas phase, 298.15 K, ±3 kJ/mol)**

reaction: type, heat of reaction (kJ/mol), Gibbs energy of reaction (kJ/mol)
CCc1cc([N+](=O)[O-])cc(C=O)n1 + O[N+](=O)[O-] → CCc1nc(C=O)cc([N+](=O)[O-])c1[N+](=O)[O-] + O: nitration of the aromatic ring with nitric acid, -72.1, -64.9
CCc1cc([N+](=O)[O-])cc(C=O)n1 + O[N+](=O)[O-] → CCc1cc([N+](=O)[O-])c([N+](=O)[O-])c(C=O)n1 + O: nitration of the aromatic ring with nitric acid, -57.2, -50.3
CCc1cc([N+](=O)[O-])cc(C=O)n1 + C#N → CCc1cc([N+](=O)[O-])cc(C(O)C#N)n1: addition of hydrogen cyanide to the carbonyl group, -49.7, -2.4
CCc1cc([N+](=O)[O-])cc(C=O)n1 + CO → CCc1cc([N+](=O)[O-])cc(C(O)OC)n1: addition of methanol to the carbonyl group, -49.8, 4.3
CCc1cc([N+](=O)[O-])cc(C=O)n1 + ClCl → O=Cc1cc([N+](=O)[O-])cc(CCCl)n1 + Cl: chlorination of a saturated carbon, -118.8, -114.7
CCc1cc([N+](=O)[O-])cc(C=O)n1 + CN → CCc1cc([N+](=O)[O-])cc(C=NC)n1 + O: imine formation with methylamine, -30.8, -25.5
CCc1cc([N+](=O)[O-])cc(C=O)n1 + 3 [H][H] → CCc1cc(N)cc(C=O)n1 + 2 O: reduction of the nitro group with hydrogen, -485.5, -471.7
CN(C)c1cc(Br)cc(N(C)C)n1 + O[N+](=O)[O-] → CN(C)c1cc(Br)c([N+](=O)[O-])c(N(C)C)n1 + O: nitration of the aromatic ring with nitric acid, -87.7, -81.0
CN(C)c1cc(Br)cc(N(C)C)n1 + ClCl → CN(C)c1cc(Br)c(Cl)c(N(C)C)n1 + Cl: chlorination of the aromatic ring, -94.7, -90.7
CN(C)c1cc(Br)cc(N(C)C)n1 + Cl → CN(C)c1cc(Cl)cc(N(C)C)n1 + Br: exchange of bromine for chlorine, 4.4, 4.5
CN(C)c1cc(Br)cc(N(C)C)n1 + ClCl → CN(C)c1cc(Br)cc(N(C)CCl)n1 + Cl: chlorination of a saturated carbon, -138.9, -135.0
CN(C)c1cc(Br)nc(C=O)c1 + O → CN(C)c1cc(Br)nc(C(O)O)c1: hydration of the carbonyl group, -23.8, 22.9
CN(C)c1cc(Br)nc(C=O)c1 + O[N+](=O)[O-] → CN(C)c1cc(C=O)nc(Br)c1[N+](=O)[O-] + O: nitration of the aromatic ring with nitric acid, -75.4, -67.3
CN(C)c1cc(Br)nc(C=O)c1 + CN → CN=Cc1cc(N(C)C)cc(Br)n1 + O: imine formation with methylamine, -25.6, -20.2
CN(C)c1cc(Br)nc(C=O)c1 + ClCl → CN(CCl)c1cc(Br)nc(C=O)c1 + Cl: chlorination of a saturated carbon, -129.8, -124.7
CN(C)c1cc(Br)nc(C=O)c1 + C#N → CN(C)c1cc(Br)nc(C(O)C#N)c1: addition of hydrogen cyanide to the carbonyl group, -52.6, -6.2
CN(C)c1cc(Br)nc(C=O)c1 + ClCl → CN(C)c1cc(C=O)nc(Br)c1Cl + Cl: chlorination of the aromatic ring, -92.1, -85.9
CN(C)c1cc(Br)nc(C=O)c1 + O[N+](=O)[O-] → CN(C)c1cc(Br)nc(C=O)c1[N+](=O)[O-] + O: nitration of the aromatic ring with nitric acid, -69.3, -61.4